Conformers (calculated, isolated molecules, atoms numbered as in the SMILES, hydrogens last, ±0.1 kcal/mol):

CC(=O)C[C@@H](CO)c1ccc(C)cc1:

| conformer | shape | energy above the lowest (kcal/mol) |
| --- | --- | --- |
| 1 | C1-C2-C4-C5 98°; C2-C4-C5-C6 53°; C4-C5-C6-O7 45°; C5-C6-O7-H23 -78°; C4-C5-C8-C9 103°; hydrogen bond O7-H···O3 2.04 Å | 0.00 |
| 2 | C1-C2-C4-C5 -48°; C2-C4-C5-C6 -175°; C4-C5-C6-O7 -174°; C5-C6-O7-H23 -59°; C4-C5-C8-C9 143° | 0.60 |
| 3 | C1-C2-C4-C5 120°; C2-C4-C5-C6 170°; C4-C5-C6-O7 -58°; C5-C6-O7-H23 -65°; C4-C5-C8-C9 -70° | 0.93 |
| 4 | C1-C2-C4-C5 84°; C2-C4-C5-C6 68°; C4-C5-C6-O7 -69°; C5-C6-O7-H23 76°; C4-C5-C8-C9 124°; hydrogen bond O7-H···O3 2.09 Å | 0.98 |
| 5 | C1-C2-C4-C5 112°; C2-C4-C5-C6 170°; C4-C5-C6-O7 53°; C5-C6-O7-H23 179°; C4-C5-C8-C9 106° | 1.52 |

CC(=O)C[C@@H](CO)c1cccs1:

| conformer | shape | energy above the lowest (kcal/mol) |
| --- | --- | --- |
| 1 | C1-C2-C4-C5 -172°; C2-C4-C5-C6 73°; C4-C5-C6-O7 61°; C5-C6-O7-H21 63°; C4-C5-C8-C9 -36° | 0.00 |
| 2 | C1-C2-C4-C5 -168°; C2-C4-C5-C6 80°; C4-C5-C6-O7 -48°; C5-C6-O7-H21 -48°; C4-C5-C8-C9 120°; hydrogen bond O7-H···O3 2.23 Å | 0.02 |
| 3 | C1-C2-C4-C5 -167°; C2-C4-C5-C6 70°; C4-C5-C6-O7 58°; C5-C6-O7-H21 69°; C4-C5-C8-C9 136° | 0.08 |
| 4 | C1-C2-C4-C5 -104°; C2-C4-C5-C6 -78°; C4-C5-C6-O7 68°; C5-C6-O7-H21 -56°; C4-C5-C8-C9 -96°; hydrogen bond O7-H···O3 1.90 Å | 0.52 |
| 5 | C1-C2-C4-C5 158°; C2-C4-C5-C6 162°; C4-C5-C6-O7 -59°; C5-C6-O7-H21 -69°; C4-C5-C8-C9 107° | 0.94 |

CC(=O)C[C@@H](O)CO:

| conformer | shape | energy above the lowest (kcal/mol) |
| --- | --- | --- |
| 1 | C1-C2-C4-C5 168°; C2-C4-C5-O6 59°; C4-C5-O6-H15 -57°; C4-C5-C7-O8 -62°; C5-C7-O8-H18 -53°; hydrogen bond O6-H···O3 2.00 Å | 0.00 |
| 2 | C1-C2-C4-C5 173°; C2-C4-C5-O6 61°; C4-C5-O6-H15 -65°; C4-C5-C7-O8 -180°; C5-C7-O8-H18 48°; hydrogen bond O6-H···O3 2.09 Å; hydrogen bond O8-H···O6 2.25 Å | 0.42 |
| 3 | C1-C2-C4-C5 148°; C2-C4-C5-O6 -61°; C4-C5-O6-H15 107°; C4-C5-C7-O8 -88°; C5-C7-O8-H18 65°; hydrogen bond O6-H···O8 2.05 Å; hydrogen bond O8-H···O3 1.84 Å | 1.65 |
| 4 | C1-C2-C4-C5 -160°; C2-C4-C5-O6 -58°; C4-C5-O6-H15 51°; C4-C5-C7-O8 180°; C5-C7-O8-H18 44°; hydrogen bond O6-H···O3 1.98 Å; hydrogen bond O8-H···O6 2.25 Å | 1.70 |
| 5 | C1-C2-C4-C5 171°; C2-C4-C5-O6 62°; C4-C5-O6-H15 -62°; C4-C5-C7-O8 59°; C5-C7-O8-H18 174°; hydrogen bond O6-H···O3 2.08 Å | 2.12 |

18
CC(=O)C[C@@H](O)CO conformer 1, 0.00 kcal/mol
C 0.0158 2.7237 0.7562
C -0.2186 1.5528 -0.1575
O -0.6095 1.7083 -1.2990
C 0.0597 0.1819 0.4104
C -0.4682 -0.9549 -0.4508
O 0.0971 -0.9202 -1.7510
C -0.0945 -2.3093 0.1167
O 1.3082 -2.4796 0.1569
H -0.7374 2.7169 1.5453
H 0.9887 2.6388 1.2391
H -0.0513 3.6516 0.1975
H -0.3615 0.1279 1.4179
H 1.1422 0.0784 0.5254
H -1.5604 -0.8880 -0.5113
H -0.1126 -0.0494 -2.1085
H -0.4570 -2.4066 1.1390
H -0.5639 -3.0839 -0.4949
H 1.6230 -2.2885 -0.7316

18
CC(=O)C[C@@H](O)CO conformer 2, 0.42 kcal/mol
C 1.0812 -1.0408 -2.4860
C 0.3959 -1.0607 -1.1478
O -0.0178 -2.0933 -0.6593
C 0.2536 0.2657 -0.4345
C -0.6000 0.1767 0.8171
O -0.0299 -0.7103 1.7677
C -0.7086 1.5117 1.5201
O -1.4987 1.4105 2.6832
H 0.5023 -0.4377 -3.1856
H 2.0624 -0.5751 -2.3951
H 1.1816 -2.0520 -2.8666
H -0.1605 0.9948 -1.1367
H 1.2584 0.6152 -0.1779
H -1.6052 -0.1653 0.5511
H -0.0530 -1.5847 1.3647
H 0.3005 1.8650 1.7609
H -1.1857 2.2433 0.8695
H -1.1765 0.6369 3.1549

18
CC(=O)C[C@@H](O)CO conformer 3, 1.65 kcal/mol
C -0.6194 -1.8722 -1.7837
C -0.2080 -0.6081 -1.0852
O 0.5423 0.1856 -1.6196
C -0.8111 -0.3786 0.2830
C 0.0404 0.3662 1.3111
O 1.2245 -0.3578 1.5766
C 0.3874 1.8212 0.9776
O 1.5658 1.9225 0.2068
H -0.2512 -1.8770 -2.8043
H -0.2127 -2.7235 -1.2365
H -1.7049 -1.9722 -1.7700
H -1.7495 0.1631 0.1192
H -1.0847 -1.3463 0.7052
H -0.5489 0.3805 2.2318
H 1.9303 0.1357 1.1391
H 0.5932 2.3494 1.9064
H -0.4603 2.3073 0.4865
H 1.3668 1.5044 -0.6439

18
CC(=O)C[C@@H](O)CO conformer 4, 1.70 kcal/mol
C 0.1754 -1.8924 -1.8951
C -0.1541 -1.2150 -0.5948
O -0.0625 -1.7996 0.4674
C -0.6285 0.2203 -0.6809
C -0.4971 1.0192 0.6096
O -1.2024 0.4160 1.6840
C 0.9509 1.2528 1.0106
O 1.0139 2.0003 2.2052
H 0.3336 -2.9539 -1.7347
H -0.6219 -1.7307 -2.6201
H 1.0808 -1.4449 -2.3076
H -1.6826 0.1763 -0.9705
H -0.1067 0.7234 -1.4980
H -0.9643 1.9944 0.4679
H -0.9128 -0.5058 1.7035
H 1.4658 1.8302 0.2424
H 1.4630 0.2912 1.1235
H 0.3495 1.6181 2.7878

CC(=O)CC[C@@H](CO)C(C)(C)C:

| conformer | shape | energy above the lowest (kcal/mol) |
| --- | --- | --- |
| 1 | C1-C2-C4-C5 173°; C2-C4-C5-C6 -89°; C4-C5-C6-C7 62°; C5-C6-C7-O8 64°; C6-C7-O8-H23 -78°; hydrogen bond O8-H···O3 1.97 Å | 0.00 |
| 2 | C1-C2-C4-C5 -163°; C2-C4-C5-C6 80°; C4-C5-C6-C7 -65°; C5-C6-C7-O8 -60°; C6-C7-O8-H23 81°; hydrogen bond O8-H···O3 1.96 Å | 2.08 |
| 3 | C1-C2-C4-C5 89°; C2-C4-C5-C6 66°; C4-C5-C6-C7 53°; C5-C6-C7-O8 -97°; C6-C7-O8-H23 33°; hydrogen bond O8-H···O3 1.91 Å | 2.09 |
| 4 | C1-C2-C4-C5 -167°; C2-C4-C5-C6 74°; C4-C5-C6-C7 77°; C5-C6-C7-O8 -144°; C6-C7-O8-H23 -173° | 3.40 |
| 5 | C1-C2-C4-C5 175°; C2-C4-C5-C6 172°; C4-C5-C6-C7 51°; C5-C6-C7-O8 47°; C6-C7-O8-H23 177° | 3.64 |

CC(=O)CC[C@@H](CO)C1CCC1:

| conformer | shape | energy above the lowest (kcal/mol) |
| --- | --- | --- |
| 1 | C1-C2-C4-C5 168°; C2-C4-C5-C6 -85°; C4-C5-C6-C7 62°; C5-C6-C7-O8 62°; C6-C7-O8-H23 -77°; hydrogen bond O8-H···O3 1.96 Å | 0.00 |
| 2 | C1-C2-C4-C5 93°; C2-C4-C5-C6 56°; C4-C5-C6-C7 63°; C5-C6-C7-O8 -62°; C6-C7-O8-H23 -33°; hydrogen bond O8-H···O3 2.00 Å | 1.92 |
| 3 | C1-C2-C4-C5 179°; C2-C4-C5-C6 -68°; C4-C5-C6-C7 139°; C5-C6-C7-O8 -59°; C6-C7-O8-H23 -13°; hydrogen bond O8-H···O3 2.02 Å | 2.13 |
| 4 | C1-C2-C4-C5 170°; C2-C4-C5-C6 -87°; C4-C5-C6-C7 63°; C5-C6-C7-O8 62°; C6-C7-O8-H23 -78°; hydrogen bond O8-H···O3 1.97 Å | 2.28 |
| 5 | C1-C2-C4-C5 -56°; C2-C4-C5-C6 -57°; C4-C5-C6-C7 160°; C5-C6-C7-O8 -64°; C6-C7-O8-H23 -178° | 3.30 |

CC(=O)CC[C@@H](CO)Cc1ccccc1:

| conformer | shape | energy above the lowest (kcal/mol) |
| --- | --- | --- |
| 1 | C1-C2-C4-C5 171°; C2-C4-C5-C6 -86°; C4-C5-C6-C7 62°; C5-C6-C7-O8 62°; C6-C7-O8-H26 -78°; hydrogen bond O8-H···O3 1.95 Å | 0.00 |
| 2 | C1-C2-C4-C5 180°; C2-C4-C5-C6 90°; C4-C5-C6-C7 -53°; C5-C6-C7-O8 -67°; C6-C7-O8-H26 75°; hydrogen bond O8-H···O3 1.91 Å | 2.12 |
| 3 | C1-C2-C4-C5 88°; C2-C4-C5-C6 100°; C4-C5-C6-C7 -60°; C5-C6-C7-O8 78°; C6-C7-O8-H26 -90°; hydrogen bond O8-H···O3 1.86 Å | 2.67 |
| 4 | C1-C2-C4-C5 94°; C2-C4-C5-C6 55°; C4-C5-C6-C7 64°; C5-C6-C7-O8 -61°; C6-C7-O8-H26 -35°; hydrogen bond O8-H···O3 2.01 Å | 2.76 |
| 5 | C1-C2-C4-C5 170°; C2-C4-C5-C6 -72°; C4-C5-C6-C7 165°; C5-C6-C7-O8 179°; C6-C7-O8-H26 171° | 2.89 |